## Conformers, computed (gas phase, atoms numbered as in the SMILES, hydrogens last, ±0.1 kcal/mol)

### C#C[C@@H](N[C@@]1(O)CCCSC1)c1nnns1

{"conformer": "1", "shape": "C2-C3-N4-C5 -143°; C3-N4-C5-O6 55°; N4-C5-O6-H20 -158°; C2-C3-C12-N13 92°; N4 on C5 equatorial; O6 on C5 axial", "relative_energy_kcal_per_mol": 0.00}
{"conformer": "2", "shape": "C2-C3-N4-C5 58°; C3-N4-C5-O6 28°; N4-C5-O6-H20 -154°; C2-C3-C12-N13 -177°; N4 on C5 equatorial; O6 on C5 axial", "relative_energy_kcal_per_mol": 1.91}
{"conformer": "3", "shape": "C2-C3-N4-C5 -140°; C3-N4-C5-O6 -47°; N4-C5-O6-H20 -153°; C2-C3-C12-N13 75°; N4 on C5 equatorial; O6 on C5 axial", "relative_energy_kcal_per_mol": 3.05}
{"conformer": "4", "shape": "C2-C3-N4-C5 -86°; C3-N4-C5-O6 -56°; N4-C5-O6-H20 -153°; C2-C3-C12-N13 -50°; N4 on C5 equatorial; O6 on C5 axial", "relative_energy_kcal_per_mol": 4.93}

### C#C[C@@H](N[C@]1(O)CCCSC1)c1nnns1

{"conformer": "1", "shape": "C2-C3-N4-C5 175°; C3-N4-C5-O6 -68°; N4-C5-O6-H20 157°; C2-C3-C12-N13 133°; N4 on C5 equatorial; O6 on C5 axial", "relative_energy_kcal_per_mol": 0.00}
{"conformer": "2", "shape": "C2-C3-N4-C5 -142°; C3-N4-C5-O6 -48°; N4-C5-O6-H20 -68°; C2-C3-C12-N13 80°; N4 on C5 axial; O6 on C5 equatorial", "relative_energy_kcal_per_mol": 0.84}
{"conformer": "3", "shape": "C2-C3-N4-C5 -140°; C3-N4-C5-O6 -53°; N4-C5-O6-H20 158°; C2-C3-C12-N13 73°; N4 on C5 equatorial; O6 on C5 axial", "relative_energy_kcal_per_mol": 1.00}
{"conformer": "4", "shape": "C2-C3-N4-C5 -139°; C3-N4-C5-O6 58°; N4-C5-O6-H20 -167°; C2-C3-C12-N13 118°; N4 on C5 axial; O6 on C5 equatorial", "relative_energy_kcal_per_mol": 2.10}
{"conformer": "5", "shape": "C2-C3-N4-C5 78°; C3-N4-C5-O6 65°; N4-C5-O6-H20 154°; C2-C3-C12-N13 155°; N4 on C5 equatorial; O6 on C5 axial", "relative_energy_kcal_per_mol": 2.32}

### C#C[C@@](N[C@@]12CC[C@H](C)[C@@H]1S2)(B(O)O)C(=O)[C@@H]1C[C@@H]2CCO[C@@H]2S1

{"conformer": "1", "shape": "C2-C3-N4-C5 40°; C3-N4-C5-C6 59°; C2-C3-B12-O13 -168°; C3-B12-O13-H36 9°; C3-B12-O14-H37 -7°", "relative_energy_kcal_per_mol": 0.00}
{"conformer": "2", "shape": "C2-C3-N4-C5 -51°; C3-N4-C5-C6 -149°; C2-C3-B12-O13 71°; C3-B12-O13-H36 3°; C3-B12-O14-H37 178°; hydrogen bond N4-H···O14 2.21 Å; hydrogen bond O13-H···O16 2.11 Å", "relative_energy_kcal_per_mol": 0.96}
{"conformer": "3", "shape": "C2-C3-N4-C5 -44°; C3-N4-C5-C6 96°; C2-C3-B12-O13 -13°; C3-B12-O13-H36 7°; C3-B12-O14-H37 -6°; hydrogen bond N4-H···O16 2.18 Å; hydrogen bond O14-H···O16 2.12 Å", "relative_energy_kcal_per_mol": 2.39}
{"conformer": "4", "shape": "C2-C3-N4-C5 -35°; C3-N4-C5-C6 98°; C2-C3-B12-O13 163°; C3-B12-O13-H36 176°; C3-B12-O14-H37 10°; hydrogen bond N4-H···O16 2.09 Å", "relative_energy_kcal_per_mol": 2.86}
{"conformer": "5", "shape": "C2-C3-N4-C5 -41°; C3-N4-C5-C6 -58°; C2-C3-B12-O13 15°; C3-B12-O13-H36 178°; C3-B12-O14-H37 -6°", "relative_energy_kcal_per_mol": 4.40}

### C#C[C@@H](NO)[P@@](C)c1ccnnc1C=C

{"conformer": "1", "shape": "C2-C3-N4-O5 -157°; C3-N4-O5-H19 -118°; C2-C3-P6-C7 -43°; C3-P6-C8-C9 -108°; N12-C13-C14-C15 14°", "relative_energy_kcal_per_mol": 0.00}
{"conformer": "2", "shape": "C2-C3-N4-O5 -71°; C3-N4-O5-H19 113°; C2-C3-P6-C7 -44°; C3-P6-C8-C9 -105°; N12-C13-C14-C15 18°", "relative_energy_kcal_per_mol": 0.19}
{"conformer": "3", "shape": "C2-C3-N4-O5 -70°; C3-N4-O5-H19 114°; C2-C3-P6-C7 -37°; C3-P6-C8-C9 2°; N12-C13-C14-C15 -17°", "relative_energy_kcal_per_mol": 1.57}
{"conformer": "4", "shape": "C2-C3-N4-O5 -63°; C3-N4-O5-H19 -125°; C2-C3-P6-C7 178°; C3-P6-C8-C9 -87°; N12-C13-C14-C15 5°", "relative_energy_kcal_per_mol": 1.80}
{"conformer": "5", "shape": "C2-C3-N4-O5 -62°; C3-N4-O5-H19 -124°; C2-C3-P6-C7 58°; C3-P6-C8-C9 -86°; N12-C13-C14-C15 5°", "relative_energy_kcal_per_mol": 1.98}